Heats of reaction, computed (gas phase, 298.15 K, ±1.1 kcal/mol)

reaction                                                                                                     ΔH (kcal/mol)  Gibbs energy of reaction (kcal/mol)
O=C(CC(CC1CCCCC1)c1nccnn1)C1CCCNCC1 + ClCl ⇌ O=C(CC(CC1CCCCC1)c1nccnn1)C1CCNCC(Cl)C1 + Cl                    -29.8          -28.3
O=C(CC(CC1CCCCC1)c1nccnn1)C1CCCNCC1 + ClCl ⇌ O=C(CC(CC1CCCCC1)c1ncc(Cl)nn1)C1CCCNCC1 + Cl                    -27.1          -25.8
O=C(CC(CC1CCCCC1)c1nccnn1)C1CCCNCC1 + O ⇌ OC(O)(CC(CC1CCCCC1)c1nccnn1)C1CCCNCC1                              -1.9           10.6
O=C(CC(CC1CCCCC1)c1nccnn1)C1CCCNCC1 + O[N+](=O)[O-] ⇌ O=C(CC(CC1CCCCC1)c1nncc([N+](=O)[O-])n1)C1CCCNCC1 + O  -26.9          -25.1
O=C(CC(CC1CCCCC1)c1nccnn1)C1CCCNCC1 + C#N ⇌ N#CC(O)(CC(CC1CCCCC1)c1nccnn1)C1CCCNCC1                          -9.4           2.6
O=C(CC(CC1CCCCC1)c1nccnn1)C1CCCNCC1 + O[N+](=O)[O-] ⇌ O=C(CC(CC1CCCCC1)c1ncc([N+](=O)[O-])nn1)C1CCCNCC1 + O  -23.9          -22.2
O=C(CC(CC1CCCCC1)c1nccnn1)C1CCCNCC1 + CN ⇌ CN=C(CC(CC1CCCCC1)c1nccnn1)C1CCCNCC1 + O                          4.9            6.6
O=C(CC(CC1CCCCC1)c1nccnn1)C1CCCNCC1 + C ⇌ CC(CC(=O)C1CCCNCC1)c1nccnn1 + CC1CCCCC1                            1.3            -1.8
O=C(CC(F)(F)F)Nc1cncc(Br)c1 + O[N+](=O)[O-] ⇌ O=C(CC(F)(F)F)Nc1cc(Br)cnc1[N+](=O)[O-] + O                    -27.7          -25.9
O=C(CC(F)(F)F)Nc1cncc(Br)c1 + C ⇌ CCC(=O)Nc1cncc(Br)c1 + FC(F)F                                              5.6            2.9
O=C(CC(F)(F)F)Nc1cncc(Br)c1 + ClCl ⇌ O=C(CC(F)(F)F)Nc1cnc(Cl)c(Br)c1 + Cl                                    -28.2          -27.4
O=C(CC(F)(F)F)Nc1cncc(Br)c1 + ClCl ⇌ O=C(Nc1cncc(Br)c1)C(Cl)C(F)(F)F + Cl                                    -22.8          -22.0
O=C(CC(F)(F)F)Nc1cncc(Br)c1 + ClCl ⇌ O=C(CC(F)(F)F)Nc1cncc(Br)c1Cl + Cl                                      -27.0          -26.1
O=C(CC(F)(F)F)Nc1cncc(Br)c1 + O ⇌ Nc1cncc(Br)c1 + O=C(O)CC(F)(F)F                                            2.5            0.3
O=C(CC(F)(F)F)Nc1cncc(Br)c1 + O[N+](=O)[O-] ⇌ O=C(CC(F)(F)F)Nc1cnc([N+](=O)[O-])c(Br)c1 + O                  -22.9          -21.5
O=C(CC(F)(F)F)Nc1cncc(Br)c1 + C ⇌ CCC(F)(F)F + O=CNc1cncc(Br)c1                                              4.2            1.4
O=C(CC(F)(F)F)OB(O)C1NCOCC2COCCC21 + ClCl ⇌ O=C(CC(F)(F)F)OB(O)C1NCOCC2COCC(Cl)C21 + Cl                      -30.2          -29.2
O=C(CC(F)(F)F)OB(O)C1NCOCC2COCCC21 + ClCl ⇌ O=C(CC(F)(F)F)OB(O)C1NCOC(Cl)C2COCCC12 + Cl                      -28.8          -28.3
O=C(CC(F)(F)F)OB(O)C1NCOCC2COCCC21 + C ⇌ CC(=O)OB(O)C1NCOCC2COCCC21 + CC(F)(F)F                              -1.6           -4.2
O=C(CC(F)(F)F)OB(O)C1NCOCC2COCCC21 + C ⇌ CCC(F)(F)F + O=COB(O)C1NCOCC2COCCC21                                3.8            0.4
O=C(CC(NO)S(=O)(=O)c1nnno1)c1ccccn1 + O[N+](=O)[O-] ⇌ O=C(CC(NO)S(=O)(=O)c1nnno1)c1ncccc1[N+](=O)[O-] + O    -19.8          -18.1
O=C(CC(NO)S(=O)(=O)c1nnno1)c1ccccn1 + ClCl ⇌ O=C(c1ccccn1)C(Cl)C(NO)S(=O)(=O)c1nnno1 + Cl                    -19.7          -19.3
O=C(CC(NO)S(=O)(=O)c1nnno1)c1ccccn1 + ClCl ⇌ O=C(CC(NO)S(=O)(=O)c1nnno1)c1cc(Cl)ccn1 + Cl                    -26.9          -26.7
O=C(CC(NO)S(=O)(=O)c1nnno1)c1ccccn1 + C ⇌ CCC(NO)S(=O)(=O)c1nnno1 + O=Cc1ccccn1                              11.3           7.5
O=C(CC(NO)S(=O)(=O)c1nnno1)c1ccccn1 + C ⇌ CC(=O)c1ccccn1 + CC(NO)S(=O)(=O)c1nnno1                            2.8            -1.4
O=C(CC(NO)S(=O)(=O)c1nnno1)c1ccccn1 + ClCl ⇌ O=C(CC(NO)S(=O)(=O)c1nnno1)c1cccc(Cl)n1 + Cl                    -28.4          -28.3
O=C(CC(NO)S(=O)(=O)c1nnno1)c1ccccn1 + C#N ⇌ N#CC(O)(CC(NO)S(=O)(=O)c1nnno1)c1ccccn1                          -8.8           2.4
O=C(CC(NO)S(=O)(=O)c1nnno1)c1ccccn1 + NO ⇌ O=S(=O)(c1nnno1)C(CC(=NO)c1ccccn1)NO + O                          -9.5           -8.1